# Conformers, computed (gas phase, atoms numbered as in the SMILES, hydrogens last, ±0.4 kJ/mol)

## C#CC(=O)CCC(=O)c1ccc([N+](=O)[O-])cc1

| conformer | shape | ΔE (kJ/mol) |
| --- | --- | --- |
| 1 | C2-C3-C5-C6 -172°; C3-C5-C6-C7 69°; C5-C6-C7-O8 9°; C6-C7-C9-C10 176°; C11-C12-N13-O14 179° | 0.0 |
| 2 | C2-C3-C5-C6 180°; C3-C5-C6-C7 -180°; C5-C6-C7-O8 0°; C6-C7-C9-C10 180°; C11-C12-N13-O14 180° | 2.2 |
| 3 | C2-C3-C5-C6 -179°; C3-C5-C6-C7 -68°; C5-C6-C7-O8 -41°; C6-C7-C9-C10 150°; C11-C12-N13-O14 -2° | 2.5 |

## C#CC(=O)CCC(=O)c1ccco1

| conformer | shape | ΔE (kJ/mol) |
| --- | --- | --- |
| 1 | C2-C3-C5-C6 173°; C3-C5-C6-C7 -70°; C5-C6-C7-O8 -9°; C6-C7-C9-C10 179° | 0.0 |
| 2 | C2-C3-C5-C6 180°; C3-C5-C6-C7 180°; C5-C6-C7-O8 0°; C6-C7-C9-C10 -180° | 2.6 |
| 3 | C2-C3-C5-C6 172°; C3-C5-C6-C7 -69°; C5-C6-C7-O8 -13°; C6-C7-C9-C10 -3° | 5.2 |
| 4 | C2-C3-C5-C6 180°; C3-C5-C6-C7 180°; C5-C6-C7-O8 0°; C6-C7-C9-C10 0° | 6.6 |

## C#CC(=O)CCC=O

| conformer | shape | ΔE (kJ/mol) |
| --- | --- | --- |
| 1 | C2-C3-C5-C6 172°; C3-C5-C6-C7 -71°; C5-C6-C7-O8 -8° | 0.0 |
| 2 | C2-C3-C5-C6 -180°; C3-C5-C6-C7 -180°; C5-C6-C7-O8 0° | 2.0 |
| 3 | C2-C3-C5-C6 31°; C3-C5-C6-C7 61°; C5-C6-C7-O8 -2° | 8.6 |
| 4 | C2-C3-C5-C6 -176°; C3-C5-C6-C7 -170°; C5-C6-C7-O8 -118° | 9.4 |

## C#CCC(=O)CCC(=O)C#C

| conformer | shape | ΔE (kJ/mol) |
| --- | --- | --- |
| 1 | C2-C3-C4-O5 137°; C3-C4-C6-C7 -148°; C4-C6-C7-C8 65°; C6-C7-C8-O9 0° | 0.0 |
| 2 | C2-C3-C4-O5 11°; C3-C4-C6-C7 -147°; C4-C6-C7-C8 67°; C6-C7-C8-O9 0° | 5.5 |
| 3 | C2-C3-C4-O5 -132°; C3-C4-C6-C7 -179°; C4-C6-C7-C8 -176°; C6-C7-C8-O9 5° | 6.8 |

## C#CCC(=O)CCC(=O)C(=O)O

| conformer | shape | ΔE (kJ/mol) |
| --- | --- | --- |
| 1 | C2-C3-C4-O5 147°; C3-C4-C6-C7 -169°; C4-C6-C7-C8 65°; C6-C7-C8-O9 11°; C7-C8-C10-O11 -2°; hydrogen bond O12-H···O9 2.03 Å | 0.0 |
| 2 | C2-C3-C4-O5 159°; C3-C4-C6-C7 -176°; C4-C6-C7-C8 -66°; C6-C7-C8-O9 -17°; C7-C8-C10-O11 2°; hydrogen bond O12-H···O9 2.02 Å | 1.7 |
| 3 | C2-C3-C4-O5 -140°; C3-C4-C6-C7 -178°; C4-C6-C7-C8 -42°; C6-C7-C8-O9 144°; C7-C8-C10-O11 -4°; hydrogen bond O12-H···O9 1.99 Å | 2.4 |
| 4 | C2-C3-C4-O5 155°; C3-C4-C6-C7 -165°; C4-C6-C7-C8 -44°; C6-C7-C8-O9 141°; C7-C8-C10-O11 -5°; hydrogen bond O12-H···O9 2.00 Å | 3.6 |
| 5 | C2-C3-C4-O5 -7°; C3-C4-C6-C7 174°; C4-C6-C7-C8 -64°; C6-C7-C8-O9 -19°; C7-C8-C10-O11 3°; hydrogen bond O12-H···O9 2.03 Å | 6.2 |

## C#CCC(=O)CCC(=O)C(=O)OC

| conformer | shape | ΔE (kJ/mol) |
| --- | --- | --- |
| 1 | C2-C3-C4-O5 -143°; C3-C4-C6-C7 161°; C4-C6-C7-C8 -66°; C6-C7-C8-O9 -6°; C7-C8-C10-O11 8° | 0.0 |
| 2 | C2-C3-C4-O5 -12°; C3-C4-C6-C7 156°; C4-C6-C7-C8 -66°; C6-C7-C8-O9 -4°; C7-C8-C10-O11 6° | 5.5 |
| 3 | C2-C3-C4-O5 136°; C3-C4-C6-C7 179°; C4-C6-C7-C8 176°; C6-C7-C8-O9 -4°; C7-C8-C10-O11 -2° | 7.9 |